Relaxed molecules, computed positions (Å). Atoms in the order of the SMILES, hydrogens last

O=C1OC[C@@H](c2ccc(F)cc2)[C@H]1F

atom x y z
O1 -1.06 -1.36 4.08
C2 -0.48 -1.01 3.10
O3 0.86 -0.88 3.03
C4 1.26 -0.45 1.72
C5 0.01 0.20 1.12
C6 0.01 0.35 -0.38
C7 0.23 -0.74 -1.23
C8 0.23 -0.57 -2.61
C9 0.02 0.69 -3.13
F10 0.03 0.85 -4.46
C11 -0.20 1.79 -2.32
C12 -0.20 1.61 -0.94
C13 -1.08 -0.65 1.74
F14 -1.24 -1.84 1.05
H15 1.58 -1.32 1.15
H16 2.09 0.24 1.83
H17 -0.09 1.19 1.57
H18 0.39 -1.72 -0.82
H19 0.40 -1.41 -3.27
H20 -0.36 2.76 -2.76
H21 -0.36 2.46 -0.30
H22 -2.05 -0.17 1.82

O=C[C@@H]1NC(=O)[C@@H]1C(F)(F)F

atom x y z
O1 0.70 -2.18 1.33
C2 0.51 -1.74 0.22
C3 0.98 -0.36 -0.18
N4 1.34 0.50 0.95
C5 0.33 1.40 0.76
O6 -0.06 2.34 1.38
C7 -0.09 0.71 -0.56
C8 -1.52 0.27 -0.66
F9 -2.33 1.30 -0.83
F10 -1.91 -0.39 0.44
F11 -1.70 -0.57 -1.69
H12 0.05 -2.34 -0.57
H13 1.76 -0.47 -0.93
H14 1.80 0.23 1.80
H15 0.16 1.28 -1.45